## Conformers of CO[C@H](Cl)C[S@@](C)=O (computed, gas phase, atoms numbered as in the SMILES, hydrogens last, ±0.4 kJ/mol)

conformer: shape, energy above the lowest (kJ/mol)
1: C1-O2-C3-Cl4 -73°; O2-C3-C5-S6 -66°; C3-C5-S6-C7 -168°, 0.0
2: C1-O2-C3-Cl4 -70°; O2-C3-C5-S6 -64°; C3-C5-S6-C7 93°, 5.6
3: C1-O2-C3-Cl4 -70°; O2-C3-C5-S6 -143°; C3-C5-S6-C7 -70°, 7.7
4: C1-O2-C3-Cl4 68°; O2-C3-C5-S6 -58°; C3-C5-S6-C7 -172°, 12.5
5: C1-O2-C3-Cl4 -68°; O2-C3-C5-S6 58°; C3-C5-S6-C7 105°, 14.0